**Calculated enthalpies of isomers (isolated molecules, 298.15 K)**

C13H22FN3O2S (±0.9 kcal/mol)

isomer: relative enthalpy (kcal/mol)
- C=C[C@H]1SCN(CCO)[C@]1(C)/C=N/[C@H]1N[C@@]1(F)CCO: 77.0
- O=C(N[C@H]1CCC[C@H]2NCO[C@H]21)N[C@H]1CSCC[C@H]1F: 0.0

C6H13NO3S (±0.2 kcal/mol)

- CN(/C=C\CO)CS(C)(=O)=O: 3.5
- CN(/C=C/CO)CS(C)(=O)=O: 0.0

C12H11FO5 (±0.8 kcal/mol)

- CC(=O)OCC(=O)OC(=O)Cc1ccc(F)cc1: 10.4
- O=C(O)CCC(=O)OC(=O)Cc1ccc(F)cc1: 0.0

C7H12N2 (±0.19 kcal/mol)

- C1C[C@]23N[C@H]2CC[C@H]3N1: 7.3
- C1C[C@]23N[C@H]2CC[C@@H]3N1: 0.0

C7H12N2OSi (±0.5 kcal/mol)

- C[Si](C)(C)/C=N\C(=O)CC#N: 41.1
- NCCO[SiH2]c1ccncc1: 32.3
- NCO[SiH2]c1ccc(N)cc1: 19.5
- N[SiH2]OCc1ccc(N)cc1: 0.0

C5H7BO4 (±0.5 kcal/mol)

- COC(=O)C#CCB(O)O: 26.1
- C=C(C)C(=O)C(=O)B(O)O: 15.7
- O=C(O)[C@H]1C=C(B(O)O)C1: 10.9
- C=C(/C=C/C(=O)O)B(O)O: 0.0